Bond strengths of O=C(O)c1cc2cccc(S)c2[nH]1 (calculated, isolated molecules, 298.15 K, ±0.6 kcal/mol):

| bond | radicals formed | bond dissociation enthalpy (kcal/mol) |
| --- | --- | --- |
| S-H | O=C(O)c1cc2cccc([S])c2[nH]1 + hydrogen atom, [H] | 77.0 |
| C-S | O=C(O)c1cc2ccc[c]c2[nH]1 + sulfanyl radical, [SH] | 90.0 |
| N-H | O=C(O)C1=Cc2cccc(S)c2[N]1 + hydrogen atom, [H] | 94.3 |
| C-O | O=[C]c1cc2cccc(S)c2[nH]1 + hydroxyl radical, [OH] | 110.2 |
| O-H | [O]C(=O)c1cc2cccc(S)c2[nH]1 + hydrogen atom, [H] | 111.6 |
| C-H | O=C(O)c1cc2c[c]cc(S)c2[nH]1 + hydrogen atom, [H] | 113.3 |
| C-H | O=C(O)c1cc2[c]ccc(S)c2[nH]1 + hydrogen atom, [H] | 113.6 |
| C-H | O=C(O)c1cc2cc[c]c(S)c2[nH]1 + hydrogen atom, [H] | 113.9 |
| C-C | O=[C]O + Sc1cccc2c[c][nH]c12 | 115.3 |
| C-H | O=C(O)c1[c]c2cccc(S)c2[nH]1 + hydrogen atom, [H] | 120.7 |